Calculated acidities (gas phase, 298.15 K, ±0.02 eV)

**CS(=O)(=O)c1coc(C(F)(F)F)n1**

ion formed,atom,deprotonation enthalpy (eV)
[CH2-]S(=O)(=O)c1coc(C(F)(F)F)n1,C,15.349

**CS(=O)(=O)c1coc(C2CC2)n1**

ion formed,atom,deprotonation enthalpy (eV)
[CH2-]S(=O)(=O)c1coc(C2CC2)n1,C,15.748

**CS(=O)(=O)c1coc(CO)n1**

ion formed,atom,deprotonation enthalpy (eV)
CS(=O)(=O)c1coc(C[O-])n1,O,15.520
[CH2-]S(=O)(=O)c1coc(CO)n1,C,15.521

**CS(=O)(=O)c1coc(N)n1**

ion formed,atom,deprotonation enthalpy (eV)
CS(=O)(=O)c1coc([NH-])n1,N,14.818
[CH2-]S(=O)(=O)c1coc(N)n1,C,15.796